Conformers (calculated, isolated molecules, atoms numbered as in the SMILES, hydrogens last, machine-learned potential, ±0.4 kJ/mol)

CS[C@@H]1CCc2cc(C)ccc2C1

{"conformer": "1", "shape": "C1-S2-C3-C4 -72°", "energy_above_the_lowest_kj_per_mol": 0.0}
{"conformer": "2", "shape": "C1-S2-C3-C4 -175°", "energy_above_the_lowest_kj_per_mol": 0.6}
{"conformer": "3", "shape": "C1-S2-C3-C4 -63°", "energy_above_the_lowest_kj_per_mol": 2.6}
{"conformer": "4", "shape": "C1-S2-C3-C4 -168°", "energy_above_the_lowest_kj_per_mol": 3.4}
{"conformer": "5", "shape": "C1-S2-C3-C4 92°", "energy_above_the_lowest_kj_per_mol": 7.7}

CS[C@@H]1CCc2ccc(C(F)(F)C(C)C)nc2C1

{"conformer": "1", "shape": "C1-S2-C3-C4 -176°; C8-C9-C10-F11 106°; C9-C10-C13-C14 59°", "energy_above_the_lowest_kj_per_mol": 0.0}
{"conformer": "2", "shape": "C1-S2-C3-C4 -70°; C8-C9-C10-F11 -4°; C9-C10-C13-C14 -176°", "energy_above_the_lowest_kj_per_mol": 0.3}
{"conformer": "3", "shape": "C1-S2-C3-C4 -171°; C8-C9-C10-F11 -6°; C9-C10-C13-C14 -178°", "energy_above_the_lowest_kj_per_mol": 0.3}
{"conformer": "4", "shape": "C1-S2-C3-C4 -71°; C8-C9-C10-F11 10°; C9-C10-C13-C14 177°", "energy_above_the_lowest_kj_per_mol": 0.5}
{"conformer": "5", "shape": "C1-S2-C3-C4 -62°; C8-C9-C10-F11 -5°; C9-C10-C13-C14 -177°", "energy_above_the_lowest_kj_per_mol": 0.5}

CS[C@@H]1CCc2nnsc21

{"conformer": "1", "shape": "C1-S2-C3-C4 60°", "energy_above_the_lowest_kj_per_mol": 0.0}
{"conformer": "2", "shape": "C1-S2-C3-C4 179°", "energy_above_the_lowest_kj_per_mol": 0.5}
{"conformer": "3", "shape": "C1-S2-C3-C4 -75°", "energy_above_the_lowest_kj_per_mol": 3.0}

CS[C@@H]1CN(C(=O)O)C[C@H]1C

{"conformer": "1", "shape": "C1-S2-C3-C4 -66°; C4-N5-C6-O7 -3°; N5-C6-O8-H18 179°", "energy_above_the_lowest_kj_per_mol": 0.0}
{"conformer": "2", "shape": "C1-S2-C3-C4 -66°; C4-N5-C6-O7 -179°; N5-C6-O8-H18 -180°", "energy_above_the_lowest_kj_per_mol": 0.3}
{"conformer": "3", "shape": "C1-S2-C3-C4 70°; C4-N5-C6-O7 180°; N5-C6-O8-H18 180°", "energy_above_the_lowest_kj_per_mol": 1.2}
{"conformer": "4", "shape": "C1-S2-C3-C4 69°; C4-N5-C6-O7 -3°; N5-C6-O8-H18 179°", "energy_above_the_lowest_kj_per_mol": 1.6}
{"conformer": "5", "shape": "C1-S2-C3-C4 -145°; C4-N5-C6-O7 180°; N5-C6-O8-H18 180°", "energy_above_the_lowest_kj_per_mol": 3.3}

CS[C@@H]1CN(C)C[C@H](C#N)c2nnoc21

{"conformer": "1", "shape": "C1-S2-C3-C4 79°", "energy_above_the_lowest_kj_per_mol": 0.0}
{"conformer": "2", "shape": "C1-S2-C3-C4 -163°", "energy_above_the_lowest_kj_per_mol": 1.5}
{"conformer": "3", "shape": "C1-S2-C3-C4 -85°", "energy_above_the_lowest_kj_per_mol": 10.8}
{"conformer": "4", "shape": "C1-S2-C3-C4 77°", "energy_above_the_lowest_kj_per_mol": 11.5}
{"conformer": "5", "shape": "C1-S2-C3-C4 -155°", "energy_above_the_lowest_kj_per_mol": 12.2}

CS[C@@H]1CN(CCO)[C@@H]1Cl

{"conformer": "1", "shape": "C1-S2-C3-C4 176°; C4-N5-C6-C7 171°; N5-C6-C7-O8 -58°; C6-C7-O8-H21 40°; hydrogen bond O8-H···N5 2.30 Å", "energy_above_the_lowest_kj_per_mol": 0.0}
{"conformer": "2", "shape": "C1-S2-C3-C4 43°; C4-N5-C6-C7 -78°; N5-C6-C7-O8 -58°; C6-C7-O8-H21 38°; hydrogen bond O8-H···N5 2.27 Å", "energy_above_the_lowest_kj_per_mol": 1.5}
{"conformer": "3", "shape": "C1-S2-C3-C4 -89°; C4-N5-C6-C7 171°; N5-C6-C7-O8 -58°; C6-C7-O8-H21 40°", "energy_above_the_lowest_kj_per_mol": 3.0}
{"conformer": "4", "shape": "C1-S2-C3-C4 -78°; C4-N5-C6-C7 -175°; N5-C6-C7-O8 58°; C6-C7-O8-H21 -50°", "energy_above_the_lowest_kj_per_mol": 7.0}
{"conformer": "5", "shape": "C1-S2-C3-C4 -77°; C4-N5-C6-C7 -78°; N5-C6-C7-O8 -58°; C6-C7-O8-H21 39°; hydrogen bond O8-H···N5 2.28 Å", "energy_above_the_lowest_kj_per_mol": 7.0}